Bonds broken and formed, calculated (gas phase, 298.15 K, bond dissociation enthalpies in kJ/mol, ±3 kJ/mol)

CNC(=O)C(N)[N+](=O)[O-] + ammonia (N) → CNC(=O)C(N)N + O=[NH+][O-]; broken C-N in CNC(=O)C(N)[N+](=O)[O-] 187.9, N-H in ammonia (N) 448.6; formed C-N in CNC(=O)C(N)N 312.0, N-H in O=[NH+][O-] 294.5; ΔH 636.5 - 606.5 = 30.0 kJ/mol

CNC(=O)C(N)c1ccc(C(F)(F)F)cc1 + hydrogen ([H][H]) → CNC(=O)CN + trifluoromethylbenzene (FC(F)(F)c1ccccc1); broken C-C in CNC(=O)C(N)c1ccc(C(F)(F)F)cc1 363.2, H-H in hydrogen ([H][H]) 435.4; formed C-H in CNC(=O)CN 348.9, C-H in trifluoromethylbenzene (FC(F)(F)c1ccccc1) 473.1; ΔH 798.6 - 822.0 = -23.4 kJ/mol

COC(=O)C(N)C(=O)NCC(C)C + bromine (BrBr) → COC(=O)C(N)C(=O)NCBr + CC(C)Br; broken C-C in COC(=O)C(N)C(=O)NCC(C)C 343.5, Br-Br in bromine (BrBr) 192.5; formed C-Br in COC(=O)C(N)C(=O)NCBr 267.6, C-Br in CC(C)Br 297.8; ΔH 536.0 - 565.4 = -29.4 kJ/mol